**Electron affinities of radicals, computed (gas phase, 298.15 K, ±0.02 eV)**

radical,anion,electron affinity (eV)
CC1(C)CCOC1C[O],CC1(C)CCOC1C[O-],2.105
CC1(C=N[O])SC1CN,CC1(C=N[O-])SC1CN,2.036
CC1(CC[O])CCC1F,CC1(CC[O-])CCC1F,2.146
CC1(C[N]N)CC1,CC1(C[N-]N)CC1,0.186
CC1(F)CC[N]C1,CC1(F)CC[N-]C1,0.869